Reaction thermochemistry, computed (gas phase, 298.15 K, ±0.7 kcal/mol)

reaction: type | reaction enthalpy (kcal/mol)
- O=C(O)c1cc([N+](=O)[O-])cnc1C(F)(F)F + O -> O=C(O)c1cccnc1C(F)(F)F + O[N+](=O)[O-]: reverse of the nitration of the aromatic ring with nitric acid | 25.0
- COC(=O)c1cccnc1C(F)(F)F + O -> O=C(O)c1cccnc1C(F)(F)F + CO: reverse of the esterification with methanol | 6.0
- CNC(=O)c1cccnc1O + O -> O=C(O)c1cccnc1O + CN: reverse of the condensation of the acid with methylamine | 7.3
- O=C(O)c1cc(Cl)cnc1O + Cl -> O=C(O)c1cccnc1O + ClCl: reverse of the chlorination of the aromatic ring | 27.2
- O=C(O)c1ccc(Cl)nc1S + Cl -> O=C(O)c1cccnc1S + ClCl: reverse of the chlorination of the aromatic ring | 30.5
- O=C(O)c1c([N+](=O)[O-])ccnc1S + O -> O=C(O)c1cccnc1S + O[N+](=O)[O-]: reverse of the nitration of the aromatic ring with nitric acid | 20.2